Interaction energies of NC(=O)N[SiH3] and ClC(Cl)Cl (chloroform), H···Cl, calculated (isolated molecules, molecules kept rigid in the shapes that they have in contact, zero with the same shapes far apart, ±0.4 kJ/mol):

distance (Å): interaction energy (kJ/mol)
2.21: -13.6
2.41: -28.2
2.61: -31.4
2.81: -29.6
3.01: -25.9
3.31: -20.0
3.61: -15.0
4.11: -9.3
4.61: -6.0
5.61: -2.8
6.61: -1.5
8.61: -0.6